**Calculated reaction thermochemistry (isolated molecules, 298.15 K, ±2 to 5 kJ/mol)**

reaction: reaction enthalpy (kJ/mol)
CN1CC(Cc2ccccc2)CC1=O + ClCl ⇌ CN1C(=O)CC(Cc2ccccc2)C1Cl + Cl: -143.2
CN1CC(Cc2ccccc2)CC1=O + ClCl ⇌ CN1CC(Cc2cccc(Cl)c2)CC1=O + Cl: -123.2
C=CC1C=CCC1 + [H][H] ⇌ CCC1C=CCC1: -125.7
C=CC1C=CCC1 + Cl ⇌ CC(Cl)C1C=CCC1: -75.9
CN(C1CCCSCC1)C1(OCB(O)O)CSCN1 + ClCl ⇌ CN(C1CCCSCC1)C1(OC(Cl)B(O)O)CSCN1 + Cl: -121.9
CN(C1CCCSCC1)C1(OCB(O)O)CSCN1 + ClCl ⇌ CN(C1CCSCCC1Cl)C1(OCB(O)O)CSCN1 + Cl: -107.6
COC(O)CC(F)C(C)c1cc(C)c(C)c(C#CN(C)C)n1 + C ⇌ COC(O)CCF + Cc1cc(C(C)C)nc(C#CN(C)C)c1C: 39.5
COC(O)CC(F)C(C)c1cc(C)c(C)c(C#CN(C)C)n1 ⇌ COC=CC(F)C(C)c1cc(C)c(C)c(C#CN(C)C)n1 + O: 78.6
NC(=O)C(=C=O)CF + C ⇌ CC(=C=O)CF + NC=O: 49.4
NC(=O)C(=C=O)CF + O ⇌ N + O=C=C(CF)C(=O)O: 7.5
NCc1cocc1S + O[N+](=O)[O-] ⇌ NCc1coc([N+](=O)[O-])c1S + O: -109.9
NCc1cocc1S + O[N+](=O)[O-] ⇌ NCc1c(S)coc1[N+](=O)[O-] + O: -106.5
CC(=O)N1CCN(S)CC1 + ClCl ⇌ CC(=O)N1CCN(S)CC1Cl + Cl: -132.3
CC(=O)N1CCN(S)CC1 + ClCl ⇌ O=C(CCl)N1CCN(S)CC1 + Cl: -94.2
NC(CF)CCF + ClCl ⇌ NC(CF)C(Cl)CF + Cl: -120.1
NC(CF)CCF + C ⇌ CC(N)CCF + CF: 24.9
COC(=O)CCBr + C ⇌ CCBr + COC(C)=O: 6.7
COC(=O)CCBr + ClCl ⇌ COC(=O)C(Cl)CBr + Cl: -108.4
C=CC1CCC(C(=O)O)C1 + CO ⇌ C=CC1CCC(C(=O)OC)C1 + O: -20.7
C=CC1CCC(C(=O)O)C1 + O ⇌ O=C(O)C1CCC(CCO)C1: -33.4
CCCC(=O)N(C)CC=O + NO ⇌ CCCC(=O)N(C)CC=NO + O: -53.2
CCCC(=O)N(C)CC=O + ClCl ⇌ CCC(Cl)C(=O)N(C)CC=O + Cl: -115.3